Calculated enthalpies of isomers (isolated molecules, 298.15 K, from a machine-learned potential, ±0.6 kcal/mol)

C21H35NS:

{"isomer": "CC[C@]1(/C=C/[C@H]2CC[C@@H]3CCSC[C@@H]32)NCCC[C@H]2CCC[C@@H]21", "relative_enthalpy_kcal_per_mol": 0.0}
{"isomer": "CC[C@]1(/C=C/[C@H]2CC[C@H]3CCSC[C@@H]32)NCCC[C@H]2CCC[C@@H]21", "relative_enthalpy_kcal_per_mol": 1.3}
{"isomer": "CC[C@]1(/C=C/[C@@H]2CC[C@H]3CCSC[C@@H]32)NCCC[C@H]2CCC[C@@H]21", "relative_enthalpy_kcal_per_mol": 1.3}
{"isomer": "CC[C@]1(/C=C/[C@@H]2CC[C@H]3CCSC[C@H]32)NCCC[C@@H]2CCC[C@@H]21", "relative_enthalpy_kcal_per_mol": 4.6}

C9H8F2O3:

{"isomer": "O=C(/C=C/c1ccco1)OCC(F)F", "relative_enthalpy_kcal_per_mol": 0.0}
{"isomer": "O=C(/C=C(\\O)C(F)F)Cc1ccco1", "relative_enthalpy_kcal_per_mol": 2.9}
{"isomer": "O=C(Cc1ccco1)C(=O)CC(F)F", "relative_enthalpy_kcal_per_mol": 4.6}
{"isomer": "O=C(/C=C/C(F)F)OCc1ccco1", "relative_enthalpy_kcal_per_mol": 7.2}
{"isomer": "O=C(/C=C/[C@H](O)c1ccco1)C(F)F", "relative_enthalpy_kcal_per_mol": 20.6}

C12H16O2:

{"isomer": "C[C@H](CCc1ccccc1)CC(=O)O", "relative_enthalpy_kcal_per_mol": 0.0}
{"isomer": "CCCOC(=O)Cc1ccc(C)cc1", "relative_enthalpy_kcal_per_mol": 7.0}
{"isomer": "CC(C)COC(=O)Cc1ccccc1", "relative_enthalpy_kcal_per_mol": 7.5}
{"isomer": "CCCOC(=O)CCc1ccccc1", "relative_enthalpy_kcal_per_mol": 7.8}
{"isomer": "CC(C)CC(=O)OCc1ccccc1", "relative_enthalpy_kcal_per_mol": 8.2}
{"isomer": "CCCC(=O)OCCc1ccccc1", "relative_enthalpy_kcal_per_mol": 8.7}